## Isomers, computed (isolated molecules, 298.15 K, ±0.012 eV)

### C9H18OSi

| isomer | enthalpy above the lowest of these (eV) |
| --- | --- |
| CO/C=C(/C1CC1)[Si](C)(C)C | 0.000 |
| CO/C=C(\C1CC1)[Si](C)(C)C | 0.012 |

### C4H6N2O4S

| isomer | enthalpy above the lowest of these (eV) |
| --- | --- |
| CS(=O)(=O)/N=C/C=C/[N+](=O)[O-] | 0.000 |
| CS(=O)(=O)/N=C\C=C\[N+](=O)[O-] | 0.095 |
| CS(=O)(=O)/N=C\C=C/[N+](=O)[O-] | 0.187 |
| CS(=O)(=O)/N=C/C=C\[N+](=O)[O-] | 0.086 |

### C2H7NO3S2

| isomer | enthalpy above the lowest of these (eV) |
| --- | --- |
| O=S(=O)(CS)NCO | 0.000 |
| C[S@@](=O)CS(N)(=O)=O | 0.473 |

### C5H9BO2S2

| isomer | enthalpy above the lowest of these (eV) |
| --- | --- |
| C=C[C@@H](S)S/C=C\B(O)O | 0.000 |
| C=C[C@@H](S)S/C=C/B(O)O | 0.006 |

### C16H29N2O3P

| isomer | enthalpy above the lowest of these (eV) |
| --- | --- |
| CN(C)C[P@@](C)[C@@H]1CCC[C@@H]1C(=O)O[C@H]1C[C@@H]2CNO[C@H]2C1 | 0.627 |
| CN(C)C[P@@](C)[C@@H]1CCC[C@@H]1C(=O)O[C@H]1C[C@H]2CNO[C@H]2C1 | 0.048 |
| CN(C)C[P@@](C)[C@@H]1CCC[C@H]1C(=O)O[C@H]1C[C@@H]2CNO[C@@H]2C1 | 0.000 |

### C14H26N2O4

| isomer | enthalpy above the lowest of these (eV) |
| --- | --- |
| CCO[C@@H]1CC[C@@H]2O[C@](O)(CC)N(C)[C@@](C)(C(N)=O)[C@@H]21 | 0.088 |
| CCO[C@@H]1CC[C@@H]2O[C@@](O)(CC)N(C)[C@](C)(C(N)=O)[C@H]21 | 0.104 |
| CCO[C@@H]1CC[C@@H]2O[C@@](O)(CC)N(C)[C@@](C)(C(N)=O)[C@@H]21 | 0.012 |
| CCO[C@@H]1CC[C@@H]2O[C@@](O)(CC)N(C)[C@](C)(C(N)=O)[C@@H]21 | 0.000 |

### C7H15N

| isomer | enthalpy above the lowest of these (eV) |
| --- | --- |
| CC1CCN(C)CC1 | 0.000 |
| CC(C)(N)CC1CC1 | 0.593 |
| CCC/C=N/CCC | 0.346 |
| C=CC[C@@H](C)N(C)C | 1.035 |

### C13H14F2

| isomer | enthalpy above the lowest of these (eV) |
| --- | --- |
| Cc1ccc(/C=C\[C@@H]2C[C@@H]2C(F)F)cc1 | 0.100 |
| Cc1ccc(/C=C/[C@@H]2C[C@@H]2C(F)F)cc1 | 0.055 |
| Cc1ccc(/C=C/[C@@H]2C[C@H]2C(F)F)cc1 | 0.000 |
| Cc1ccc(/C=C\[C@@H]2C[C@H]2C(F)F)cc1 | 0.050 |